**Enthalpies of homolysis of O=C(c1ccccc1CCO)C1CCC2CNCNC2CC1 (computed, isolated molecules, 298.15 K, machine-learned potential, ±0.03 eV)**

bond: radicals formed | enthalpy of homolysis (eV)
- C-C: O=[C]C1CCC2CNCNC2CC1 + OCCc1[c]cccc1 | 4.193
- C-C: O=C(c1[c]cccc1)C1CCC2CNCNC2CC1 + [CH2]CO | 4.453
- C-C: [CH2]c1ccccc1C(=O)C1CCC2CNCNC2CC1 + [CH2]O | 3.341
- C-O: [CH2]Cc1ccccc1C(=O)C1CCC2CNCNC2CC1 + hydroxyl radical ([OH]) | 4.186
- C-C: O=[C]c1ccccc1CCO + [CH]1CCC2CNCNC2CC1 | 3.458
- C-H: O=C(c1[c]cccc1CCO)C1CCC2CNCNC2CC1 + hydrogen atom ([H]) | 4.791
- C-H: O=C(c1c[c]ccc1CCO)C1CCC2CNCNC2CC1 + hydrogen atom ([H]) | 4.923
- C-H: O=C(c1cc[c]cc1CCO)C1CCC2CNCNC2CC1 + hydrogen atom ([H]) | 4.901
- C-H: O=C(c1ccc[c]c1CCO)C1CCC2CNCNC2CC1 + hydrogen atom ([H]) | 4.897
- C-H: O=C(c1ccccc1[CH]CO)C1CCC2CNCNC2CC1 + hydrogen atom ([H]) | 3.986
- C-H: O=C(c1ccccc1C[CH]O)C1CCC2CNCNC2CC1 + hydrogen atom ([H]) | 4.041
- O-H: [O]CCc1ccccc1C(=O)C1CCC2CNCNC2CC1 + hydrogen atom ([H]) | 4.643
- C-H: O=C([C]1CCC2CNCNC2CC1)c1ccccc1CCO + hydrogen atom ([H]) | 3.768
- C-H: O=C(c1ccccc1CCO)C1[CH]CC2CNCNC2CC1 + hydrogen atom ([H]) | 4.181
- C-H: O=C(c1ccccc1CCO)C1C[CH]C2CNCNC2CC1 + hydrogen atom ([H]) | 4.178
- C-H: O=C(c1ccccc1CCO)C1CC[C]2CNCNC2CC1 + hydrogen atom ([H]) | 4.294
- C-H: O=C(c1ccccc1CCO)C1CCC2[CH]NCNC2CC1 + hydrogen atom ([H]) | 4.061
- N-H: O=C(c1ccccc1CCO)C1CCC2C[N]CNC2CC1 + hydrogen atom ([H]) | 4.169
- C-H: O=C(c1ccccc1CCO)C1CCC2CN[CH]NC2CC1 + hydrogen atom ([H]) | 4.113
- N-H: O=C(c1ccccc1CCO)C1CCC2CNC[N]C2CC1 + hydrogen atom ([H]) | 4.186
- C-H: O=C(c1ccccc1CCO)C1CC[C]2NCNCC2CC1 + hydrogen atom ([H]) | 4.060
- C-H: O=C(c1ccccc1CCO)C1C[CH]C2NCNCC2CC1 + hydrogen atom ([H]) | 4.276
- C-H: O=C(c1ccccc1CCO)C1[CH]CC2NCNCC2CC1 + hydrogen atom ([H]) | 4.232